Weakest bonds of unstable molecules (calculated, gas phase, 298.15 K, ±2 kJ/mol):

| molecule | weakest bond | bond dissociation enthalpy (kJ/mol) |
| --- | --- | --- |
| CC(O[N+](=O)[O-])[N+](=O)[O-] | N-O | 161 |
| CC(=O)OOC(=O)Cc1ccc(N)cc1 | O-O | 144 |
| OOCC=CF | O-O | 188 |